**Heats of reaction (calculated, isolated molecules, 298.15 K, machine-learned potential, ±0.9 kcal/mol)**

reaction,ΔH (kcal/mol),Gibbs energy of reaction (kcal/mol)
COCOC(=O)C=Cc1ccncc1 + BrBr -> COCOC(=O)C(Br)C(Br)c1ccncc1,-21.0,-8.4
COCOC(=O)C=Cc1ccncc1 + ClCl -> O=C(C=Cc1ccncc1)OCOCCl + Cl,-31.4,-30.0
OCc1cccc2cc(-c3ccccc3)[nH]c12 -> O=Cc1cccc2cc(-c3ccccc3)[nH]c12 + [H][H],11.1,2.8
OCc1cccc2cc(-c3ccccc3)[nH]c12 + ClCl -> OC(Cl)c1cccc2cc(-c3ccccc3)[nH]c12 + Cl,-32.5,-31.7